Reaction enthalpies from bond strengths, calculated (gas phase, 298.15 K, bond dissociation enthalpies in kJ/mol, ±1.8 kJ/mol):

O=C1CCN1 + hydrogen peroxide, OO -> O=C1CC(O)N1 + water, O
Broken: C-H in O=C1CCN1 410.1, O-O in hydrogen peroxide, OO 209.5
Formed: C-O in O=C1CC(O)N1 414.2, H-O in water, O 496.4
ΔH = 619.6 - 910.6 = -291.0 kJ/mol